Computed conformers (gas phase, atoms numbered as in the SMILES, hydrogens last, ±0.4 kJ/mol)

C[Si](C)(C)[C@H]1NCN[C@@H]2CCS[C@@H]21

conformer	shape	ΔE (kJ/mol)
1	C1-Si2-C5-N6 -49°; Si2 on C5 equatorial; C10 on C9 axial; S12 on C13 equatorial	0.00
2	C1-Si2-C5-N6 -172°	2.26
3	C1-Si2-C5-N6 38°; Si2 on C5 axial; C10 on C9 equatorial; S12 on C13 axial	8.87
4	C1-Si2-C5-N6 68°	10.51
5	C1-Si2-C5-N6 -88°; Si2 on C5 equatorial; C10 on C9 axial; S12 on C13 equatorial	11.86

[N-]=[N+]=CC(F)F

conformer	shape	ΔE (kJ/mol)
1	N2-C3-C4-F5 -122°	0.00
2	N2-C3-C4-F5 -39°	1.46

8
[N-]=[N+]=CC(F)F conformer 1, 0.00 kJ/mol
N 1.5301 1.9563 -0.7042
N 0.8056 1.0836 -0.6878
C -0.0226 0.0827 -0.6635
C -0.3440 -0.5242 0.6413
F -0.0431 -1.8523 0.6508
F -1.6793 -0.4533 0.9010
H -0.4364 -0.2474 -1.5990
H 0.1897 -0.0454 1.4614

8
[N-]=[N+]=CC(F)F conformer 2, 1.46 kJ/mol
N 1.8267 0.9306 -1.4715
N 0.9187 0.8326 -0.8031
C -0.1463 0.6902 -0.0664
C -0.4818 -0.6663 0.4129
F -0.2292 -1.5929 -0.5481
F 0.2704 -1.0424 1.4927
H -0.6326 1.5841 0.2758
H -1.5260 -0.7359 0.7078